Calculated heats of reaction (gas phase, 298.15 K, from a machine-learned potential, ±0.5 kcal/mol)

| reaction | heat of reaction (kcal/mol) | ΔG (kcal/mol) |
| --- | --- | --- |
| CNCBr + chlorine, ClCl -> ClCNCBr + hydrogen chloride, Cl | -28.5 | -28.1 |
| CNCBr + ammonia, N -> CNCN + hydrogen bromide, Br | 8.2 | 8.9 |
| CNCC(=O)OC + chlorine, ClCl -> CNC(Cl)C(=O)OC + hydrogen chloride, Cl | -32.6 | -32.0 |
| CNCC(=O)OC + methane, C -> dimethylamine, CNC + methyl acetate, COC(C)=O | 3.9 | 1.4 |
| CNCC(C)C + methane, C -> propane, CCC + CCNC | 4.2 | 2.6 |
| CNCC(C)C + chlorine, ClCl -> CNCC(C)CCl + hydrogen chloride, Cl | -29.3 | -28.7 |
| CNCC(F)(F)F + chlorine, ClCl -> CNC(Cl)C(F)(F)F + hydrogen chloride, Cl | -30.6 | -29.9 |
| CNCC(F)(F)F + methane, C -> CCNC + fluoroform, FC(F)F | 8.2 | 6.6 |
| CNCC=O + hydrogen, [H][H] -> CNCCO | -19.0 | -10.2 |
| CNCC=O + hydrogen cyanide, C#N -> CNCC(O)C#N | -16.4 | -5.2 |
| CNCN + chlorine, ClCl -> CNC(N)Cl + hydrogen chloride, Cl | -37.6 | -37.2 |
| CNCN + chlorine, ClCl -> NCNCCl + hydrogen chloride, Cl | -34.7 | -34.3 |